Calculated reaction enthalpies from bond strengths (isolated molecules, 298.15 K, bond dissociation enthalpies in kJ/mol, ±2 kJ/mol):

C=C(C)CC(=O)C=C(O)Oc1ccccc1 + CCl (chloromethane) → C=C(C)CC(C)=O + OC(=CCl)Oc1ccccc1
Broken: C-C in C=C(C)CC(=O)C=C(O)Oc1ccccc1 485, C-Cl in CCl (chloromethane) 350
Formed: C-C in C=C(C)CC(C)=O 352, C-Cl in OC(=CCl)Oc1ccccc1 411
ΔH = 835 - 763 = 72 kJ/mol

C=CC(O)=CC(=O)CCC + CCl (chloromethane) → CC (ethane) + C=CC(O)=CC(=O)CCCl
Broken: C-C in C=CC(O)=CC(=O)CCC 374, C-Cl in CCl (chloromethane) 350
Formed: C-C in CC (ethane) 377, C-Cl in C=CC(O)=CC(=O)CCCl 353
ΔH = 724 - 730 = -6 kJ/mol

C=CCC(=O)C=CO + OO (hydrogen peroxide) → O (water) + C=C(O)CC(=O)C=CO
Broken: H-C in C=CCC(=O)C=CO 453, O-O in OO (hydrogen peroxide) 210
Formed: H-O in O (water) 496, C-O in C=C(O)CC(=O)C=CO 465
ΔH = 663 - 961 = -298 kJ/mol

CC#CCC(=O)C=C(O)[SiH3] + C (methane) → CC=C(O)[SiH3] + CC#CCC=O
Broken: C-C in CC#CCC(=O)C=C(O)[SiH3] 439, C-H in C (methane) 438
Formed: C-C in CC=C(O)[SiH3] 419, C-H in CC#CCC=O 377
ΔH = 877 - 796 = 81 kJ/mol